**Conformers (computed, isolated molecules, atoms numbered as in the SMILES, hydrogens last, machine-learned potential, ±0.1 kcal/mol)**

C[C@@H]1SC[C@@H](C#N)C[C@@]1(C=O)C(C)(C)C:

conformer	shape	ΔE (kcal/mol)
1	C8-C9-C10-O11 29°; C8-C9-C12-C13 -41°; C1 on C2 equatorial; C6 on C5 equatorial; C10 on C9 axial; C12 on C9 equatorial	0.00
2	C8-C9-C10-O11 -143°; C8-C9-C12-C13 79°; C1 on C2 equatorial; C6 on C5 equatorial; C10 on C9 axial; C12 on C9 equatorial	3.43
3	C8-C9-C10-O11 2°; C8-C9-C12-C13 71°	4.24
4	C8-C9-C10-O11 20°; C8-C9-C12-C13 -35°; C1 on C2 axial; C6 on C5 axial; C10 on C9 equatorial; C12 on C9 axial	6.42
5	C8-C9-C10-O11 -165°; C8-C9-C12-C13 69°	6.93

C[C@@H]1SC[C@H](C#N)C[C@]1(C=O)C(C)(C)C:

conformer	shape	ΔE (kcal/mol)
1	C8-C9-C10-O11 -21°; C8-C9-C12-C13 -42°; C1 on C2 axial; C6 on C5 equatorial; C10 on C9 axial; C12 on C9 equatorial	0.00
2	C8-C9-C10-O11 161°; C8-C9-C12-C13 -43°; C1 on C2 axial; C6 on C5 equatorial; C10 on C9 axial; C12 on C9 equatorial	1.88
3	C8-C9-C10-O11 -13°; C8-C9-C12-C13 -166°	6.32
4	C8-C9-C10-O11 109°; C8-C9-C12-C13 -77°	6.97

CC(=O)O[C@@H]1C[N@@]1CF:

conformer	shape	ΔE (kcal/mol)
1	C1-C2-O4-C5 -177°; C2-O4-C5-C6 150°; C6-N7-C8-F9 32°	0.00
2	C1-C2-O4-C5 179°; C2-O4-C5-C6 -95°; C6-N7-C8-F9 34°	1.81
3	C1-C2-O4-C5 -175°; C2-O4-C5-C6 152°; C6-N7-C8-F9 -90°	3.06
4	C1-C2-O4-C5 179°; C2-O4-C5-C6 -95°; C6-N7-C8-F9 -90°	4.93
5	C1-C2-O4-C5 -1°; C2-O4-C5-C6 144°; C6-N7-C8-F9 36°	6.26